Calculated tautomers (gas phase, 298.15 K, ±0.6 kcal/mol)

| tautomer A | tautomer B | ΔH (A to B) (kcal/mol) | ΔG (A to B) (kcal/mol) | B at equilibrium (%) |
| --- | --- | --- | --- | --- |
| NC(=O)CC(=O)Nc1cccc(Cl)c1 | N=C(O)CC(O)=Nc1cccc(Cl)c1 | 25.5 | 25.9 | <1 |
| NC(=O)CC(=O)Nc1cccc(Cl)c1 | NC(O)=CC(O)=Nc1cccc(Cl)c1 | 20.7 | 21.5 | <1 |
| NC(=O)CC(=O)Nc1cccc(Cl)c1 | N=C(O)C=C(O)Nc1cccc(Cl)c1 | 24.3 | 25.2 | <1 |
| NC(=O)CC(=O)Nc1cccc(Cl)c1 | NC(=O)CC(O)=Nc1cccc(Cl)c1 | 12.5 | 12.7 | <1 |
| N#Cc1cc(C2CC2)n[nH]1 | N#Cc1cc(C2CC2)[nH]n1 | -0.1 | -0.2 | 57 |
| OCc1nc(S)co1 | OCC1=NC(=S)CO1 | 2.6 | 3.3 | <1 |
| C=CCN(C)C(=O)C[N+](=O)[O-] | C=CCN(C)C(O)=C=[N+]([O-])O | 49.7 | 49.8 | <1 |
| C=CCN(C)C(=O)C[N+](=O)[O-] | C=CCN(C)C(=O)C=[N+]([O-])O | 4.1 | 4.7 | <1 |
| C=CCN(C)C(=O)C[N+](=O)[O-] | C=CCN(C)C(O)=C[N+](=O)[O-] | 5.2 | 6.4 | <1 |
| COc1cccc(C(=O)OCC(N)=O)c1 | COc1cccc(C(=O)OC=C(N)O)c1 | 24.1 | 24.0 | <1 |
| COc1cccc(C(=O)OCC(N)=O)c1 | COc1cccc(C(=O)OCC(=N)O)c1 | 11.4 | 11.4 | <1 |
| CC1CSC(N(C)c2nc[nH]n2)C1 | CC1CSC(N(C)c2nnc[nH]2)C1 | 5.9 | 5.9 | <1 |
| CC1CSC(N(C)c2nc[nH]n2)C1 | CC1CSC(N(C)c2ncn[nH]2)C1 | 0.1 | -0.1 | 54 |